## Tautomeric equilibria (calculated, isolated molecules, 298.15 K, ±0.5 kcal/mol)

tautomer A: tautomer B; ΔH (A to B) (kcal/mol); ΔG (A to B) (kcal/mol)
- NC(=O)c1cnc(O)nc1: NC(=O)C1C=NC(=O)N=C1; 26.8; 26.4
- NC(=O)c1cnc(O)nc1: N=C(O)C1C=NC(=O)N=C1; 39.8; 39.6
- NC(=O)c1cnc(O)nc1: NC(=O)c1cnc(=O)[nH]c1; 3.2; 3.0
- NC(=O)c1cnc(O)nc1: N=C(O)c1cnc(=O)[nH]c1; 13.2; 13.3
- CSCNC(=O)OCO: CSCN=C(O)OCO; 17.6; 18.2
- CC(CCC(N)=O)[N+](=O)[O-]: CC(CCC(=N)O)=[N+]([O-])O; 23.4; 23.3
- CC(CCC(N)=O)[N+](=O)[O-]: CC(CCC(=N)O)[N+](=O)[O-]; 12.6; 12.6
- CC(CCC(N)=O)[N+](=O)[O-]: CC(CCC(N)=O)=[N+]([O-])O; 11.2; 10.0
- CP(C)CC(=O)ON=CC1CC1: CP(C)C=C(O)ON=CC1CC1; 19.6; 19.2
- CN(C)c1cncc(C(N)=O)c1: CN(C)c1cncc(C(=N)O)c1; 11.9; 12.3
- CC(=O)NCSCOC(C)=O: CC(=O)OCSCN=C(C)O; 15.2; 14.2
- CC(=O)NCSCOC(C)=O: C=C(O)OCSCN=C(C)O; 38.7; 39.9
- CC(=O)NCSCOC(C)=O: C=C(O)NCSCOC(=C)O; 50.0; 51.5
- CC(=O)NCSCOC(C)=O: C=C(O)OCSCNC(C)=O; 25.4; 25.9